# Conformers of CN(C)[C@H](C=O)CO (calculated, isolated molecules, atoms numbered as in the SMILES, hydrogens last, from a machine-learned potential, ±0.4 kJ/mol)

conformer: shape | energy above the lowest (kJ/mol)
1: C1-N2-C4-C5 -160°; N2-C4-C5-O6 -142°; N2-C4-C7-O8 -169°; C4-C7-O8-H19 -67°; hydrogen bond O8-H···O6 2.17 Å | 0.0
2: C1-N2-C4-C5 -71°; N2-C4-C5-O6 5°; N2-C4-C7-O8 -50°; C4-C7-O8-H19 32°; hydrogen bond O8-H···N2 2.14 Å | 1.9
3: C1-N2-C4-C5 49°; N2-C4-C5-O6 -133°; N2-C4-C7-O8 -53°; C4-C7-O8-H19 39°; hydrogen bond O8-H···N2 2.19 Å | 4.9
4: C1-N2-C4-C5 49°; N2-C4-C5-O6 -132°; N2-C4-C7-O8 -171°; C4-C7-O8-H19 -68°; hydrogen bond O8-H···O6 2.16 Å | 6.8
5: C1-N2-C4-C5 -153°; N2-C4-C5-O6 -140°; N2-C4-C7-O8 -60°; C4-C7-O8-H19 -175° | 8.4